Computed enthalpies of homolysis (gas phase, 298.15 K, from a machine-learned potential, ±2 kJ/mol):

CC(=O)Oc1ncc(C(F)(F)F)cn1:

bond: radicals formed; enthalpy of homolysis (kJ/mol)
C-C: methyl radical, [CH3] + O=[C]Oc1ncc(C(F)(F)F)cn1; 392
C-O: acetyl radical, C[C]=O + [O]c1ncc(C(F)(F)F)cn1; 371
C-O: CC([O])=O + FC(F)(F)c1cn[c]nc1; 424
C-C: CC(=O)Oc1nc[c]cn1 + F[C](F)F; 462
C-F: CC(=O)Oc1ncc([C](F)F)cn1 + fluorine atom, [F]; 500
C-H: [CH2]C(=O)Oc1ncc(C(F)(F)F)cn1 + hydrogen atom, [H]; 414
C-H: CC(=O)Oc1n[c]c(C(F)(F)F)cn1 + hydrogen atom, [H]; 454

CC(C)COCCCO:

C-C: methyl radical, [CH3] + C[CH]COCCCO; 375
C-C: isopropyl radical, C[CH]C + [CH2]OCCCO; 361
C-O: [CH2]C(C)C + [O]CCCO; 367
C-O: CC(C)C[O] + [CH2]CCO; 368
C-C: [CH2]OCC(C)C + [CH2]CO; 372
C-C: [CH2]COCC(C)C + [CH2]O; 373
C-O: [CH2]CCOCC(C)C + hydroxyl radical, [OH]; 403
C-H: [CH2]C(C)COCCCO + hydrogen atom, [H]; 426
C-H: C[C](C)COCCCO + hydrogen atom, [H]; 407
C-H: CC(C)[CH]OCCCO + hydrogen atom, [H]; 403
C-H: CC(C)CO[CH]CCO + hydrogen atom, [H]; 400
C-H: CC(C)COC[CH]CO + hydrogen atom, [H]; 422
C-H: CC(C)COCC[CH]O + hydrogen atom, [H]; 391
O-H: CC(C)COCCC[O] + hydrogen atom, [H]; 444